**Acidities, calculated (gas phase, 298.15 K, ±0.02 eV)**

CC(=O)Nc1nnc(CN)[nH]1:

ion formed	atom	deprotonation enthalpy (eV)
CC(=O)Nc1nnc(CN)[n-]1	N	14.399
CC(=O)[N-]c1nnc(CN)[nH]1	N	14.586
[CH2-]C(=O)Nc1nnc(CN)[nH]1	C	15.376

CC(=O)COC(=O)C(N)Cc1ccccc1:

ion formed	atom	deprotonation enthalpy (eV)
[CH2-]C(=O)COC(=O)C(N)Cc1ccccc1	C	15.391
CC(=O)[CH-]OC(=O)C(N)Cc1ccccc1	C	15.511
CC(=O)COC(=O)[C-](N)Cc1ccccc1	C	15.550
CC(=O)COC(=O)C([NH-])Cc1ccccc1	N	16.309

ON=Cc1cc(O)cc(NO)n1:

ion formed	atom	deprotonation enthalpy (eV)
[O-]c1cc(C=NO)nc(NO)c1	O	14.204
ON=Cc1cc(O)cc([N-]O)n1	N	14.637
[O-]Nc1cc(O)cc(C=NO)n1	O	14.935
[O-]N=Cc1cc(O)cc(NO)n1	O	14.953

N#CCC(=O)NCc1ccccc1:

ion formed	atom	deprotonation enthalpy (eV)
N#C[CH-]C(=O)NCc1ccccc1	C	14.823
N#CCC(=O)[N-]Cc1ccccc1	N	14.948